Conformers, calculated (gas phase, atoms numbered as in the SMILES, hydrogens last, ±0.1 kcal/mol)

Cc1ccc(CC(=O)NCB(O)O)cc1

conformer: shape | ΔE (kcal/mol)
1: C4-C5-C6-C7 116°; C5-C6-C7-O8 91°; C6-C7-N9-C10 169°; C7-N9-C10-B11 65°; N9-C10-B11-O12 -47°; hydrogen bond O12-H···O8 1.77 Å | 0.00
2: C4-C5-C6-C7 62°; C5-C6-C7-O8 -81°; C6-C7-N9-C10 -175°; C7-N9-C10-B11 176°; N9-C10-B11-O12 -2° | 3.46
3: C4-C5-C6-C7 118°; C5-C6-C7-O8 86°; C6-C7-N9-C10 175°; C7-N9-C10-B11 39°; N9-C10-B11-O12 60° | 3.81
4: C4-C5-C6-C7 62°; C5-C6-C7-O8 -87°; C6-C7-N9-C10 -174°; C7-N9-C10-B11 175°; N9-C10-B11-O12 -1° | 6.37

CC(C)(CCCO)[C@@]1(Oc2ccc(N)c(S(C)(=O)=O)c2)CCNC1

1: C1-C2-C4-C5 -54°; C2-C4-C5-C6 -176°; C4-C5-C6-O7 179°; C5-C6-O7-H37 63°; C1-C2-C8-O9 -56°; hydrogen bond N14-H···O18 2.05 Å | 0.00
2: C1-C2-C4-C5 70°; C2-C4-C5-C6 -176°; C4-C5-C6-O7 67°; C5-C6-O7-H37 -69°; C1-C2-C8-O9 -168°; hydrogen bond N14-H···O18 2.05 Å | 0.17
3: C1-C2-C4-C5 -62°; C2-C4-C5-C6 180°; C4-C5-C6-O7 65°; C5-C6-O7-H37 -175°; C1-C2-C8-O9 173°; hydrogen bond N14-H···O19 2.06 Å | 0.32
4: C1-C2-C4-C5 69°; C2-C4-C5-C6 -171°; C4-C5-C6-O7 64°; C5-C6-O7-H37 67°; C1-C2-C8-O9 -174°; hydrogen bond N14-H···O18 2.04 Å | 0.32
5: C1-C2-C4-C5 71°; C2-C4-C5-C6 -170°; C4-C5-C6-O7 68°; C5-C6-O7-H37 -174°; C1-C2-C8-O9 68°; hydrogen bond N14-H···O19 2.05 Å | 1.23

CN(C(=O)CN)c1ccc(Cl)cc1C#N

1: C1-N2-C3-O4 4°; N2-C3-C5-N6 176°; C3-C5-N6-H21 50°; C1-N2-C7-C8 -93° | 0.00
2: C1-N2-C3-O4 3°; N2-C3-C5-N6 167°; C3-C5-N6-H21 -67°; C1-N2-C7-C8 -112° | 0.23
3: C1-N2-C3-O4 0°; N2-C3-C5-N6 111°; C3-C5-N6-H21 56°; C1-N2-C7-C8 116° | 0.36
4: C1-N2-C3-O4 1°; N2-C3-C5-N6 115°; C3-C5-N6-H21 172°; C1-N2-C7-C8 111° | 0.38

CP(C)n1cnc2cc(NN)c(C(N)=O)cc21

1: C1-P2-N4-C5 127°; C8-C9-N10-N11 -17°; C9-N10-N11-H27 -40°; C9-C12-C13-N14 153°; C12-C13-N14-H29 -172°; hydrogen bond N10-H···O15 1.96 Å | 0.00
2: C1-P2-N4-C5 51°; C8-C9-N10-N11 18°; C9-N10-N11-H27 -78°; C9-C12-C13-N14 -154°; C12-C13-N14-H29 173°; hydrogen bond N10-H···O15 1.94 Å | 0.32
3: C1-P2-N4-C5 -127°; C8-C9-N10-N11 18°; C9-N10-N11-H27 96°; C9-C12-C13-N14 -154°; C12-C13-N14-H29 27°; hydrogen bond N10-H···O15 1.93 Å | 0.33
4: C1-P2-N4-C5 -51°; C8-C9-N10-N11 19°; C9-N10-N11-H27 96°; C9-C12-C13-N14 -155°; C12-C13-N14-H29 23°; hydrogen bond N10-H···O15 1.92 Å | 0.65
5: C1-P2-N4-C5 -128°; C8-C9-N10-N11 18°; C9-N10-N11-H27 -75°; C9-C12-C13-N14 162°; C12-C13-N14-H29 -30°; hydrogen bond N10-H···O15 1.90 Å | 0.89

CS[C@@](N)(C#N)COC(F)(F)F

1: C1-S2-C3-N4 -164°; S2-C3-N4-H16 -173°; S2-C3-C7-O8 178°; C3-C7-O8-C9 177°; C7-O8-C9-F10 -61° | 0.00
2: C1-S2-C3-N4 -174°; S2-C3-N4-H16 56°; S2-C3-C7-O8 65°; C3-C7-O8-C9 -140°; C7-O8-C9-F10 61° | 0.63
3: C1-S2-C3-N4 -65°; S2-C3-N4-H16 -58°; S2-C3-C7-O8 175°; C3-C7-O8-C9 178°; C7-O8-C9-F10 -61° | 0.80
4: C1-S2-C3-N4 -159°; S2-C3-N4-H16 176°; S2-C3-C7-O8 -66°; C3-C7-O8-C9 180°; C7-O8-C9-F10 61° | 1.59
5: C1-S2-C3-N4 -62°; S2-C3-N4-H16 -60°; S2-C3-C7-O8 -62°; C3-C7-O8-C9 178°; C7-O8-C9-F10 180° | 2.67

O=C(O[C@@H]1CCCOC1)[C@@H]1CCCCN1

1: O1-C2-O3-C4 1°; C2-O3-C4-C5 -163°; O1-C2-C10-C11 147° | 0.00
2: O1-C2-O3-C4 -1°; C2-O3-C4-C5 -169°; O1-C2-C10-C11 150° | 0.11
3: O1-C2-O3-C4 1°; C2-O3-C4-C5 -161°; O1-C2-C10-C11 129° | 0.15
4: O1-C2-O3-C4 1°; C2-O3-C4-C5 -171°; O1-C2-C10-C11 -13° | 0.25